Bond dissociation enthalpies of CC(=O)Oc1cc(Cl)ccn1, computed (isolated molecules, 298.15 K, from a machine-learned potential, ±2 kJ/mol)

| bond | radicals formed | bond dissociation enthalpy (kJ/mol) |
| --- | --- | --- |
| C-O | C[C]=O (acetyl radical) + [O]c1cc(Cl)ccn1 | 339.6 |
| C-C | [CH3] (methyl radical) + O=[C]Oc1cc(Cl)ccn1 | 387.7 |
| C-Cl | CC(=O)Oc1c[c]ccn1 + [Cl] (chlorine atom) | 402.2 |
| C-O | CC([O])=O + Clc1c[c]ncc1 | 410.4 |
| C-H | [CH2]C(=O)Oc1cc(Cl)ccn1 + [H] (hydrogen atom) | 412.5 |
| C-H | CC(=O)Oc1cc(Cl)c[c]n1 + [H] (hydrogen atom) | 454.3 |
| C-H | CC(=O)Oc1[c]c(Cl)ccn1 + [H] (hydrogen atom) | 482.1 |
| C-H | CC(=O)Oc1cc(Cl)[c]cn1 + [H] (hydrogen atom) | 485.7 |